# Heats of reaction, calculated (isolated molecules, 298.15 K, ±0.03 eV)

reaction: type; heat of reaction (eV); ΔG (eV)
- Cc1ccccc1 (toluene) + Cc1cscc1S → Sc1cscc1Cc1ccccc1 + C (methane): reverse of the exchange of groups with methane; -0.188; -0.028
- O=[N+]([O-])c1ccccc1Cc1cscc1S + O (water) → Sc1cscc1Cc1ccccc1 + O[N+](=O)[O-] (nitric acid): reverse of the nitration of the aromatic ring with nitric acid; 1.218; 1.125
- Sc1cscc1C(Cl)c1ccccc1 + Cl (hydrogen chloride) → Sc1cscc1Cc1ccccc1 + ClCl (chlorine): reverse of the chlorination of a saturated carbon; 1.223; 1.191
- Sc1csc(Cl)c1Cc1ccccc1 + Cl (hydrogen chloride) → Sc1cscc1Cc1ccccc1 + ClCl (chlorine): reverse of the chlorination of the aromatic ring; 1.133; 1.107